## Calculated reaction enthalpies from bond strengths (isolated molecules, 298.15 K, bond dissociation enthalpies in kcal/mol, from a machine-learned potential, ±0.5 kcal/mol)

Cc1cnc(S)nc1 + Br → CBr + Sc1ncccn1: ΔH 7.8 kcal/mol
  broken: C-C in Cc1cnc(S)nc1 106.0, Br-H in Br 87.2
  formed: C-Br in CBr 70.2, C-H in Sc1ncccn1 115.2